**Computed bonds broken and formed (isolated molecules, 298.15 K, bond dissociation enthalpies in kJ/mol, ±2 kJ/mol)**

COCC(=C=O)CCC#N + chloromethane, CCl -> COCC(C)=C=O + N#CCCCl: ΔH 5.2 kJ/mol
  broken: C-C in COCC(=C=O)CCC#N 388.3, C-Cl in chloromethane, CCl 349.7
  formed: C-C in COCC(C)=C=O 381.2, C-Cl in N#CCCCl 351.6